# Calculated tautomeric equilibria (gas phase, 298.15 K, ±0.4 kcal/mol)

tautomer A: tautomer B, ΔH (A to B) (kcal/mol), ΔG (A to B) (kcal/mol)
- CCc1ccnc(F)n1: CC=C1C=CNC(F)=N1, 19.1, 18.1
- CCc1ccnc(O)n1: CCc1ccnc(=O)[nH]1, 3.0, 2.9
- CCc1ccnc(O)n1: CC=C1C=CNC(O)=N1, 17.2, 16.3
- CCc1nccc(F)n1: CC=C1N=C(F)C=CN1, 21.2, 20.6
- CCc1nccc(F)n1: CC=C1N=CC=C(F)N1, 27.8, 27.1
- COc1ccnc(O)n1: COc1cc[nH]c(=O)n1, -0.4, -0.6
- COc1ccnc(O)n1: COc1ccnc(=O)[nH]1, 7.9, 7.6